**Conformers (computed, isolated molecules, atoms numbered as in the SMILES, hydrogens last, from a machine-learned potential, ±0.004 eV)**

O=CN(CCl)CCl

{"conformer": "1", "shape": "O1-C2-N3-C4 -1°; C2-N3-C4-Cl5 106°; C2-N3-C6-Cl7 104°", "relative_energy_ev": 0.000}
{"conformer": "2", "shape": "O1-C2-N3-C4 5°; C2-N3-C4-Cl5 88°; C2-N3-C6-Cl7 -84°", "relative_energy_ev": 0.091}

CS(=O)(=O)c1ccc2nc(S(C)(=O)=O)[nH]c2c1

{"conformer": "1", "shape": "C1-S2-C5-C6 -82°; N9-C10-S11-C12 -54°", "relative_energy_ev": 0.000}
{"conformer": "2", "shape": "C1-S2-C5-C6 82°; N9-C10-S11-C12 -51°", "relative_energy_ev": 0.010}

C#C[C@H]1[C@@H]2CCC[C@H]12

{"conformer": "1", "shape": "differs in other angles", "relative_energy_ev": 0.000}
{"conformer": "2", "shape": "differs in other angles", "relative_energy_ev": 0.150}